A relaxed molecule: calculated positions (Å); atoms in the order of the SMILES, hydrogens last

atom x y z
C1 -1.169 -0.748 2.126
O2 -0.104 0.011 1.583
C3 -0.554 1.094 0.778
C4 -0.783 0.724 -0.673
C5 -0.773 -0.691 -1.146
C6 0.340 0.250 -1.579
B7 1.806 -0.001 -1.105
O8 2.788 0.153 -2.045
O9 2.177 -0.379 0.147
H10 -0.729 -1.600 2.636
H11 -1.846 -1.099 1.346
H12 -1.732 -0.146 2.842
H13 0.211 1.866 0.858
H14 -1.479 1.491 1.206
H15 -1.500 1.372 -1.160
H16 -1.501 -0.989 -1.886
H17 -0.503 -1.456 -0.435
H18 0.253 0.599 -2.600
H19 3.651 -0.030 -1.668
H20 1.442 -0.424 0.776

SMILES: COC[C@@H]1C[C@@H]1B(O)O